Bonds broken and formed, calculated (isolated molecules, 298.15 K, bond dissociation enthalpies in kJ/mol, from a machine-learned potential, ±2 kJ/mol)

CC(C)(C)c1nccc([N+](=O)[O-])n1 + chlorine (ClCl) -> hydrogen chloride (Cl) + CC(C)(CCl)c1nccc([N+](=O)[O-])n1
Broken: H-C in CC(C)(C)c1nccc([N+](=O)[O-])n1 428, Cl-Cl in chlorine (ClCl) 242
Formed: H-Cl in hydrogen chloride (Cl) 431, C-Cl in CC(C)(CCl)c1nccc([N+](=O)[O-])n1 361
ΔH = 670 - 792 = -122 kJ/mol

CC(C)c1ccnc(C=O)n1 + hydrogen peroxide (OO) -> O=Cc1nccc(O)n1 + 2-propanol (CC(C)O)
Broken: C-C in CC(C)c1ccnc(C=O)n1 413, O-O in hydrogen peroxide (OO) 210
Formed: C-O in O=Cc1nccc(O)n1 489, C-O in 2-propanol (CC(C)O) 399
ΔH = 623 - 888 = -265 kJ/mol